# Calculated isomers (isolated molecules, 298.15 K, ±0.9 kJ/mol)

## C8H8O3S

isomer	relative enthalpy (kJ/mol)
O=C(/C=C\S)OCc1ccco1	0
O=C(/C=C/S)OCc1ccco1	6

## C7H13NOS

isomer	relative enthalpy (kJ/mol)
ON[C@]12CCSC[C@H]1CC2	0
ON[C@]12CCSC[C@@H]1CC2	28